## Calculated acidities (gas phase, 298.15 K, machine-learned potential, ±0.02 eV)

### C=CC(C=C)NC(=O)c1ccccc1

ion formed: atom, deprotonation enthalpy (eV)
- C=CC(C=C)[N-]C(=O)c1ccccc1: N, 15.090

### COC(=O)CCCCCBr

- COC(=O)[CH-]CCCCBr: C, 15.733